Distorted molecules, calculated positions (Å) and forces (eV/Å, ±0.009). Atoms in the order of the SMILES, hydrogens last

**CC(=O)CC(=S)OCc1ccc(C)cc1**

Energy above the relaxed shape: 2.156 eV

Positions:
C1 -0.369 2.319 0.700
C2 0.789 3.209 1.085
O3 0.678 4.369 1.025
C4 2.018 2.432 1.678
C5 2.225 1.106 1.080
S6 3.204 0.928 -0.314
O7 1.750 0.127 1.656
C8 1.660 -1.092 1.146
C9 0.482 -1.408 0.201
C10 -0.776 -1.429 0.734
C11 -1.917 -1.603 -0.103
C12 -1.758 -1.642 -1.432
C13 -2.929 -1.727 -2.351
C14 -0.493 -1.494 -2.023
C15 0.707 -1.365 -1.185
H16 -0.691 1.644 1.444
H17 -1.219 2.969 0.351
H18 -0.010 1.660 -0.206
H19 1.801 2.291 2.747
H20 2.771 3.136 1.667
H21 1.621 -1.824 2.002
H22 2.501 -1.389 0.673
H23 -0.951 -1.457 1.744
H24 -2.892 -1.624 0.288
H25 -3.207 -2.812 -2.585
H26 -2.744 -1.256 -3.334
H27 -3.792 -1.327 -2.012
H28 -0.228 -1.510 -3.128
H29 1.703 -1.308 -1.643

Forces:
C1 0.094 0.203 -3.393
C2 -0.868 -4.281 0.745
O3 0.738 3.352 -0.032
C4 -2.599 0.140 1.168
C5 4.582 2.821 -4.983
S6 -1.017 0.585 1.130
O7 -3.081 0.369 4.376
C8 -2.455 -5.363 0.445
C9 1.895 1.963 0.268
C10 -1.932 -1.011 -2.590
C11 2.059 0.537 2.176
C12 0.419 0.536 -3.366
C13 1.544 -2.746 -2.462
C14 3.589 -0.069 0.385
C15 -2.802 -0.783 -1.105
H16 -0.186 -0.679 1.009
H17 0.882 -0.763 0.382
H18 -0.760 1.119 1.563
H19 -0.341 -0.007 -0.127
H20 2.212 0.874 -0.584
H21 -0.335 0.978 -0.475
H22 2.972 -0.434 -1.753
H23 -0.045 0.206 2.376
H24 -0.994 -0.140 0.683
H25 0.554 1.216 0.281
H26 0.176 -0.244 0.511
H27 -2.593 1.475 1.530
H28 -1.155 0.033 1.434
H29 -0.554 0.109 0.409

**C=CCCNC(=O)COC(F)(F)F**

Energy above the relaxed shape: 0.455 eV

Positions:
C1 2.556 -1.070 -1.022
C2 1.552 -1.447 -1.744
C3 0.419 -2.290 -1.256
C4 -0.913 -1.473 -1.217
N5 -0.784 -0.360 -0.305
C6 -1.767 0.056 0.504
O7 -2.862 -0.429 0.534
C8 -1.436 1.297 1.371
O9 -0.072 1.679 1.189
C10 0.295 2.815 1.869
F11 -0.424 3.829 1.397
F12 0.079 2.756 3.136
F13 1.559 3.048 1.650
H14 3.318 -0.441 -1.417
H15 2.680 -1.380 0.024
H16 1.485 -1.128 -2.816
H17 0.227 -3.119 -1.917
H18 0.614 -2.658 -0.215
H19 -1.743 -2.044 -0.850
H20 -1.144 -1.135 -2.175
H21 0.160 0.131 -0.286
H22 -1.671 0.996 2.398
H23 -2.081 2.064 1.116

Forces:
C1 1.681 0.411 1.955
C2 -2.045 -0.649 -2.299
C3 -0.885 0.534 1.177
C4 1.185 -0.562 1.710
N5 2.663 1.067 -0.183
C6 1.355 1.315 -0.241
O7 -1.484 -0.523 0.391
C8 0.706 -2.421 0.514
O9 0.529 0.260 0.776
C10 -0.967 -0.696 -2.241
F11 -0.076 0.766 -0.114
F12 -0.212 -0.342 1.913
F13 0.643 -0.023 -0.185
H14 0.465 0.326 -0.216
H15 -0.162 0.107 -0.457
H16 0.073 -0.222 1.033
H17 0.144 -0.472 -0.190
H18 -0.058 0.175 -0.960
H19 -0.290 -0.559 0.048
H20 -0.409 0.634 -1.759
H21 -1.993 -0.845 0.102
H22 0.379 0.142 -0.045
H23 -1.242 1.577 -0.732

**C=CO[C@@H](/C=C\C(=C)C)c1ccc([N+](=O)[O-])cc1**

Energy above the relaxed shape: 3.172 eV

Positions:
C1 -0.127 1.574 2.791
C2 -0.737 0.408 3.013
O3 -0.755 -0.669 2.042
C4 -0.053 -0.477 0.887
C5 -0.034 -1.925 0.274
C6 1.030 -2.600 -0.107
C7 2.510 -2.283 -0.153
C8 3.409 -3.107 -0.764
C9 2.985 -1.136 0.560
C10 -0.850 0.411 -0.131
C11 -0.202 1.066 -1.123
C12 -0.808 1.842 -2.033
C13 -2.225 1.953 -1.805
N14 -3.005 2.857 -2.786
O15 -4.104 2.930 -2.744
O16 -2.361 3.426 -3.766
C17 -3.024 1.400 -0.867
C18 -2.199 0.511 0.077
H19 0.348 1.891 1.870
H20 -0.259 2.316 3.614
H21 -1.233 0.104 3.901
H22 0.890 -0.095 1.051
H23 -0.938 -2.329 0.057
H24 0.888 -3.525 -0.623
H25 3.006 -3.975 -1.181
H26 4.419 -3.013 -0.702
H27 4.209 -1.079 0.600
H28 2.717 -0.033 0.084
H29 2.699 -1.025 1.587
H30 0.925 0.937 -1.249
H31 -0.337 2.322 -2.835
H32 -4.051 1.473 -0.807
H33 -2.810 0.103 0.814

Forces:
C1 -0.817 0.698 1.385
C2 0.966 -1.212 -2.951
O3 -0.912 1.468 3.527
C4 -2.438 -2.069 -2.907
C5 2.522 3.280 1.011
C6 2.760 -0.595 -1.378
C7 -0.629 -1.260 -0.292
C8 -3.903 0.737 1.062
C9 3.956 5.009 -0.250
C10 -0.493 -1.736 3.349
C11 4.164 -0.118 -1.314
C12 -3.436 0.034 1.019
C13 -0.066 2.228 -2.555
N14 11.328 0.162 -3.728
O15 -10.882 0.305 1.734
O16 0.082 -1.286 2.435
C17 5.183 -2.963 2.254
C18 -2.371 3.130 -3.512
H19 -0.094 -0.191 0.187
H20 0.433 -0.604 -0.888
H21 -0.311 -0.100 0.431
H22 1.918 0.788 0.280
H23 -2.746 -0.980 -0.249
H24 -0.508 -0.630 -0.067
H25 -0.295 -1.307 -0.864
H26 2.587 0.624 0.074
H27 -2.932 -0.310 -0.233
H28 0.453 -2.768 0.830
H29 -0.448 -0.302 0.574
H30 -1.574 0.017 0.409
H31 0.391 0.664 -0.887
H32 -1.782 0.360 0.096
H33 -0.106 -1.072 1.419